Bonds broken and formed, computed (isolated molecules, 298.15 K, bond dissociation enthalpies in kJ/mol, ±2 kJ/mol)

O=CC(=O)CC(=O)O + CCl → CC=O + O=C(O)CC(=O)Cl
Broken: C-C in O=CC(=O)CC(=O)O 307.5, C-Cl in CCl 349.7
Formed: C-C in CC=O 353.0, C-Cl in O=C(O)CC(=O)Cl 348.0
ΔH = 657.2 - 701.0 = -43.8 kJ/mol